# Reaction thermochemistry (computed, isolated molecules, 298.15 K, ±0.7 kcal/mol)

| reaction | type | heat of reaction (kcal/mol) | Gibbs energy of reaction (kcal/mol) |
| --- | --- | --- | --- |
| O=C(O)c1ccc(O)nn1 + O[N+](=O)[O-] → O=C(O)c1cc([N+](=O)[O-])c(O)nn1 + O | nitration of the aromatic ring with nitric acid | -21.1 | -19.5 |
| O=C(O)c1ccc(O)nn1 + ClCl → O=C(O)c1nnc(O)cc1Cl + Cl | chlorination of the aromatic ring | -22.9 | -22.5 |
| O=C(O)c1ccc(O)nn1 + ClCl → O=C(O)c1cc(Cl)c(O)nn1 + Cl | chlorination of the aromatic ring | -25.8 | -25.4 |
| O=C(O)c1ccc(O)nn1 + CO → COC(=O)c1ccc(O)nn1 + O | esterification with methanol | -2.0 | -1.2 |
| O=C(O)c1ccc(O)nn1 → Oc1cccnn1 + O=C=O | loss of carbon dioxide | -3.6 | -14.6 |
| O=C(O)c1ccc(O)nn1 + C → Cc1ccc(O)nn1 + O=CO | exchange of groups with methane | 8.4 | 5.5 |
| O=C(O)c1ccc(O)nn1 + CN → CNC(=O)c1ccc(O)nn1 + O | condensation of the acid with methylamine | -10.2 | -10.0 |
| O=C(O)c1ccc(O)nn1 + O[N+](=O)[O-] → O=C(O)c1nnc(O)cc1[N+](=O)[O-] + O | nitration of the aromatic ring with nitric acid | -16.8 | -15.6 |
| CSc1ccc(C2CO2)o1 + ClCl → CSc1oc(C2CO2)cc1Cl + Cl | chlorination of the aromatic ring | -26.3 | -25.8 |
| CSc1ccc(C2CO2)o1 + O → CSc1ccc(C(O)CO)o1 | opening of the epoxide with water | -21.8 | -10.3 |
| CSc1ccc(C2CO2)o1 + ClCl → CSc1ccc(C2(Cl)CO2)o1 + Cl | chlorination of a saturated carbon | -29.4 | -28.5 |
| CSc1ccc(C2CO2)o1 + OO → CS(=O)c1ccc(C2CO2)o1 + O | oxidation of the sulfur atom with hydrogen peroxide | -47.0 | -45.4 |
| CSc1ccc(C2CO2)o1 + O[N+](=O)[O-] → CSc1cc([N+](=O)[O-])c(C2CO2)o1 + O | nitration of the aromatic ring with nitric acid | -26.6 | -24.9 |
| CSc1ccc(C2CO2)o1 + ClCl → CSc1cc(Cl)c(C2CO2)o1 + Cl | chlorination of the aromatic ring | -25.9 | -25.1 |
| CSc1ccc(C2CO2)o1 + ClCl → CSc1ccc(C2OC2Cl)o1 + Cl | chlorination of a saturated carbon | -30.3 | -29.4 |
| CSc1ccc(C2CO2)o1 + O[N+](=O)[O-] → CSc1oc(C2CO2)cc1[N+](=O)[O-] + O | nitration of the aromatic ring with nitric acid | -27.5 | -25.6 |
| NCOP(=O)(O)O + O → NCO + O=P(O)(O)O | hydrolysis of the phosphate | 3.5 | 1.8 |
| NCOP(=O)(O)O + ClCl → NC(Cl)OP(=O)(O)O + Cl | chlorination of a saturated carbon | -32.0 | -31.1 |
| CC(C)(C)N1CCC(S(C)(=O)=O)CC1=O + C → CC + CC(C)N1CCC(S(C)(=O)=O)CC1=O | exchange of groups with methane | 0.9 | -1.0 |
| CC(C)(C)N1CCC(S(C)(=O)=O)CC1=O + ClCl → CC(C)(C)N1CCC(Cl)(S(C)(=O)=O)CC1=O + Cl | chlorination of a saturated carbon | -28.6 | -27.6 |
| CC(C)(C)N1CCC(S(C)(=O)=O)CC1=O + ClCl → CC(C)(C)N1CCC(S(C)(=O)=O)C(Cl)C1=O + Cl | chlorination of a saturated carbon | -26.0 | -24.8 |